Bonds broken and formed, computed (isolated molecules, 298.15 K, bond dissociation enthalpies in kJ/mol, machine-learned potential, ±2 kJ/mol)

O=C1CC(c2ccc(Cl)cc2)CO1 + C -> CC1COC(=O)C1 + Clc1ccccc1
Broken: C-C in O=C1CC(c2ccc(Cl)cc2)CO1 424, C-H in C 438
Formed: C-C in CC1COC(=O)C1 371, C-H in Clc1ccccc1 475
ΔH = 862 - 846 = 16 kJ/mol

O=C1CC(c2cccs2)CO1 + ClCl -> O=C1CC(Cl)(c2cccs2)CO1 + Cl
Broken: C-H in O=C1CC(c2cccs2)CO1 348, Cl-Cl in ClCl 242
Formed: C-Cl in O=C1CC(Cl)(c2cccs2)CO1 278, H-Cl in Cl 431
ΔH = 590 - 709 = -119 kJ/mol

O=C1CC(c2ccncc2)CO1 + N -> NC1COC(=O)C1 + c1ccncc1
Broken: C-C in O=C1CC(c2ccncc2)CO1 419, N-H in N 449
Formed: C-N in NC1COC(=O)C1 356, C-H in c1ccncc1 468
ΔH = 868 - 824 = 44 kJ/mol

O=C1CCCO1 + Cl -> O=C1OCCC1Cl + [H][H]
Broken: C-H in O=C1CCCO1 399, Cl-H in Cl 431
Formed: C-Cl in O=C1OCCC1Cl 318, H-H in [H][H] 435
ΔH = 830 - 753 = 77 kJ/mol